# Electron affinities of radicals (calculated, gas phase, 298.15 K, from a machine-learned potential, ±0.6 kcal/mol)

radical: anion | electron affinity (kcal/mol)
N#Cc1cc([NH])c(Cc2ccccc2)o1: N#Cc1cc([NH-])c(Cc2ccccc2)o1 | 44.9
N#Cc1cc([NH])oc1C#N: N#Cc1cc([NH-])oc1C#N | 66.1
N#Cc1cc(C(=O)O)c(C([O])=O)o1: N#Cc1cc(C(=O)O)c(C(=O)[O-])o1 | 124.0